Distorted molecules: calculated forces (kcal/mol/Å, ±0.2) and positions (Å); atoms in the order of the SMILES, hydrogens last

## OCC[C@H]1N[C@@H]1Oc1ccccc1

Energy above the relaxed shape: 79.2 kcal/mol

atom	Fx (kcal/mol/Å)	Fy (kcal/mol/Å)	Fz (kcal/mol/Å)	x (Å)	y (Å)	z (Å)
O1	35.3	-27.9	103.5	-3.198	0.095	2.607
C2	16.2	-203.0	-50.0	-3.873	0.526	1.544
C3	-14.9	-13.8	-78.8	-3.209	-0.023	0.320
C4	-48.7	14.0	-8.7	-1.835	0.587	0.053
N5	-36.0	-45.9	42.9	-0.772	0.372	1.017
C6	16.9	146.2	-56.1	-0.659	-0.237	-0.233
O7	-16.6	-56.5	42.6	0.247	0.520	-1.156
C8	-14.0	3.4	-12.6	1.530	0.048	-0.953
C9	-10.7	-22.8	82.2	1.993	-0.763	0.036
C10	-41.3	7.2	-35.4	3.394	-1.043	0.130
C11	35.6	-60.6	65.8	4.242	-0.513	-0.896
C12	-77.8	-76.0	137.0	3.770	0.245	-1.967
C13	21.5	67.9	-94.2	2.402	0.418	-1.911
H14	-18.2	11.2	-25.0	-2.227	0.032	2.624
H15	-19.9	230.6	-10.1	-3.969	1.433	1.486
H16	-22.5	-7.1	4.5	-4.844	0.091	1.583
H17	-8.8	-1.2	1.6	-3.050	-1.095	0.454
H18	46.5	-2.6	66.2	-3.919	0.085	-0.729
H19	27.6	-5.5	-3.5	-2.031	1.576	-0.377
H20	29.4	40.3	0.6	-0.152	1.095	1.183
H21	4.4	-92.7	-11.2	-0.684	-1.220	-0.361
H22	40.9	6.2	-40.0	1.250	-1.061	0.896
H23	12.1	19.5	-12.2	3.646	-1.803	0.890
H24	-26.9	27.6	-24.1	5.294	-0.914	-0.698
H25	73.4	49.8	-97.5	4.444	0.555	-2.583
H26	-3.5	-8.4	12.4	2.005	1.030	-2.741

## NCCO[P@](=O)(O)OP(=O)(O)O

Energy above the relaxed shape: 10.4 kcal/mol

atom	Fx (kcal/mol/Å)	Fy (kcal/mol/Å)	Fz (kcal/mol/Å)	x (Å)	y (Å)	z (Å)
N1	-1.5	1.5	-1.9	0.039	1.397	1.505
C2	1.1	-0.3	-0.3	1.386	0.832	1.680
C3	-0.6	-1.0	-1.5	1.410	-0.640	1.357
O4	6.4	3.6	-1.0	1.126	-0.843	-0.030
P5	29.0	-44.7	21.9	-0.082	-1.768	-0.474
O6	11.8	-13.8	4.9	-0.445	-2.796	0.478
O7	2.6	3.1	-7.0	0.303	-2.210	-1.908
O8	-47.5	104.7	-63.7	-1.283	-0.829	-0.576
P9	-2.6	-29.1	27.9	-1.266	0.487	-1.749
O10	-3.7	-2.5	8.6	-0.493	0.107	-2.937
O11	-3.1	-10.3	-0.7	-0.835	1.725	-0.954
O12	4.5	-4.1	5.3	-2.785	0.756	-2.040
H13	0.0	-0.4	-0.2	-0.633	0.867	2.049
H14	0.1	-0.4	0.1	0.014	2.344	1.867
H15	-0.1	0.0	0.1	2.063	1.361	1.010
H16	-0.3	0.2	0.2	1.753	0.955	2.702
H17	0.0	0.1	0.2	2.405	-1.038	1.548
H18	-0.2	-0.1	-0.3	0.697	-1.199	1.965
H19	1.8	-4.6	1.9	0.184	-1.468	-2.547
H20	2.7	-0.4	6.3	-0.476	1.553	-0.011
H21	-0.5	-1.4	-0.6	-3.083	0.287	-2.825

## C[S@](=O)/C(O)=C\C(=O)CN

Energy above the relaxed shape: 73.8 kcal/mol

atom	Fx (kcal/mol/Å)	Fy (kcal/mol/Å)	Fz (kcal/mol/Å)	x (Å)	y (Å)	z (Å)
C1	54.8	191.2	-6.1	-1.731	0.181	1.928
S2	-45.5	66.3	-33.4	0.115	0.630	2.203
O3	1.1	-38.6	-26.8	0.065	1.959	3.027
C4	55.6	-51.6	-31.7	0.157	1.567	0.448
O5	-33.4	6.3	59.9	0.309	2.834	0.645
C6	-51.4	-139.5	171.1	0.473	0.934	-0.735
C7	17.9	129.8	0.4	0.372	-0.677	-0.769
O8	5.4	-28.1	-16.2	0.056	-1.255	0.245
C9	71.6	-28.3	50.2	0.821	-1.135	-2.135
N10	174.6	-3.5	-9.6	0.869	-2.552	-2.244
H11	19.1	-33.8	15.4	-2.280	1.148	1.666
H12	-5.9	-107.2	-120.2	-1.767	-0.482	1.252
H13	-45.5	-50.3	133.3	-1.902	-0.208	2.786
H14	18.1	14.7	-20.5	0.050	2.848	1.684
H15	18.3	83.5	-136.8	0.558	1.420	-1.543
H16	-49.9	30.5	-44.3	0.207	-0.801	-2.870
H17	-26.4	-11.9	16.4	1.827	-0.667	-2.395
H18	-154.9	-62.4	38.0	0.058	-2.840	-1.987
H19	-23.8	33.2	-39.1	1.498	-3.024	-1.500

## C=C[C@H](CC)C[C@@H](C=C)c1ccco1

Energy above the relaxed shape: 12.3 kcal/mol

atom	Fx (kcal/mol/Å)	Fy (kcal/mol/Å)	Fz (kcal/mol/Å)	x (Å)	y (Å)	z (Å)
C1	24.6	37.5	-74.9	-1.492	0.815	2.159
C2	-20.2	-27.4	45.2	-1.639	-0.144	1.231
C3	-28.4	-36.6	-18.7	-1.230	-0.079	-0.183
C4	12.7	-10.8	-10.7	-2.463	-0.324	-1.106
C5	-14.7	-21.7	25.6	-3.518	0.752	-0.982
C6	20.0	24.1	-18.2	-0.163	-1.138	-0.472
C7	-18.1	-38.4	25.7	1.163	-0.854	0.283
C8	0.5	22.3	-60.2	2.161	-1.936	-0.022
C9	29.2	-56.7	28.7	2.609	-2.813	0.826
C10	16.9	29.4	-6.6	1.681	0.465	-0.020
C11	2.7	-9.2	-4.6	2.047	1.537	0.725
C12	-2.2	30.1	38.2	2.538	2.525	-0.193
C13	-8.9	-43.9	-18.2	2.400	2.035	-1.412
O14	2.6	22.5	-17.6	1.906	0.727	-1.332
H15	-10.7	-29.8	21.7	-1.077	1.800	1.758
H16	-11.1	-6.0	34.1	-1.778	0.761	3.157
H17	14.8	24.9	-12.2	-2.111	-1.121	1.572
H18	17.7	25.9	-4.6	-0.898	0.897	-0.412
H19	1.4	0.6	14.9	-2.133	-0.361	-2.169
H20	2.5	12.5	1.4	-2.880	-1.334	-0.907
H21	-5.6	3.0	-5.7	-4.342	0.527	-1.643
H22	7.3	16.3	-5.6	-3.132	1.722	-1.196
H23	4.4	2.1	-10.7	-3.926	0.768	0.047
H24	-10.1	-16.0	13.5	-0.494	-2.129	-0.259
H25	0.1	7.5	10.0	0.047	-1.178	-1.560
H26	0.5	6.8	-18.4	0.973	-0.923	1.384
H27	-9.1	3.3	24.8	2.515	-1.989	-1.088
H28	-4.4	7.0	3.6	2.303	-2.858	1.860
H29	-14.3	23.6	-2.1	3.304	-3.650	0.569
H30	-1.2	5.8	10.9	2.028	1.548	1.788
H31	0.5	-8.4	-1.4	2.856	3.534	0.051
H32	0.6	0.1	-7.9	2.611	2.407	-2.387

## ClCc1cc([C@H]2CO2)n[nH]1

Energy above the relaxed shape: 22.3 kcal/mol

atom	Fx (kcal/mol/Å)	Fy (kcal/mol/Å)	Fz (kcal/mol/Å)	x (Å)	y (Å)	z (Å)
Cl1	-9.0	18.5	-14.6	0.438	3.917	0.913
C2	157.6	-22.2	72.1	0.017	2.370	1.582
C3	-34.6	-9.9	-36.2	-0.143	1.274	0.689
C4	3.0	1.7	4.7	0.280	-0.032	0.580
C5	0.7	2.2	1.4	-0.459	-0.553	-0.505
C6	0.9	-0.6	0.5	-0.406	-1.910	-1.071
C7	-0.2	0.3	0.6	0.874	-2.588	-1.294
O8	0.1	0.1	-0.6	0.051	-2.932	-0.178
N9	-2.2	2.2	-3.4	-1.268	0.359	-1.031
N10	-4.2	-16.5	-14.2	-1.065	1.457	-0.282
H11	-68.8	17.3	-33.9	1.126	2.060	2.192
H12	-42.4	7.4	23.6	-0.586	2.455	2.419
H13	-0.2	0.1	0.2	0.987	-0.549	1.204
H14	-0.1	0.2	-0.1	-1.252	-2.185	-1.687
H15	0.0	0.0	-0.2	0.948	-3.348	-2.060
H16	-0.2	-0.2	0.0	1.788	-2.064	-1.042
H17	-0.4	-0.4	0.1	-1.516	2.318	-0.533

## C=CC/C=C(\O)CC(C)C

Energy above the relaxed shape: 6.3 kcal/mol

atom	Fx (kcal/mol/Å)	Fy (kcal/mol/Å)	Fz (kcal/mol/Å)	x (Å)	y (Å)	z (Å)
C1	14.1	-49.8	-8.4	-1.219	2.662	-2.561
C2	27.5	144.0	47.7	-0.401	1.552	-2.566
C3	-14.4	-17.5	-9.4	1.024	1.688	-1.991
C4	1.7	1.0	0.1	1.270	0.689	-0.887
C5	0.3	-0.5	0.3	0.543	0.615	0.235
O6	-0.3	0.7	-0.6	-0.525	1.422	0.503
C7	0.9	-0.3	-0.4	0.797	-0.345	1.350
C8	-0.3	-0.5	0.5	-0.374	-1.294	1.625
C9	-0.4	0.3	-0.5	-0.045	-2.187	2.814
C10	-0.3	-0.3	0.3	-0.710	-2.130	0.397
H11	-2.3	3.2	0.2	-2.219	2.564	-2.957
H12	4.3	-3.7	0.4	-0.920	3.636	-2.195
H13	-26.6	-76.1	-29.4	-0.703	0.664	-2.906
H14	1.8	0.2	0.6	1.726	1.490	-2.801
H15	-6.5	-0.5	-2.4	1.225	2.707	-1.644
H16	0.2	-0.5	0.4	2.088	-0.008	-0.992
H17	0.1	-0.4	0.3	-0.788	1.879	-0.305
H18	-0.5	0.3	0.2	1.692	-0.926	1.115
H19	0.0	0.0	0.2	1.007	0.228	2.257
H20	0.1	-0.1	-0.1	-1.243	-0.682	1.876
H21	0.0	0.1	0.1	0.182	-1.598	3.702
H22	0.1	0.0	-0.1	0.824	-2.812	2.595
H23	0.1	0.0	0.1	-0.879	-2.848	3.049
H24	0.1	0.0	-0.1	-0.993	-1.503	-0.447
H25	0.4	0.3	-0.2	-1.535	-2.812	0.608
H26	-0.1	0.0	0.0	0.153	-2.729	0.096

## O=C/C=N\C(=O)C[C@H]1CO1

Energy above the relaxed shape: 164.2 kcal/mol

atom	Fx (kcal/mol/Å)	Fy (kcal/mol/Å)	Fz (kcal/mol/Å)	x (Å)	y (Å)	z (Å)
O1	92.7	60.2	129.5	-2.172	-1.477	-2.726
C2	-158.9	33.2	-280.3	-1.505	-0.887	-1.592
C3	63.3	70.2	141.0	-1.754	0.476	-1.423
N4	-13.4	-68.0	-156.9	-1.453	1.186	-0.087
C5	-60.9	10.6	93.5	-1.083	0.301	0.913
O6	31.3	-7.8	-25.8	-2.015	-0.222	1.546
C7	-39.1	221.7	-280.4	0.271	0.415	1.565
C8	-19.6	-124.0	132.2	1.221	0.473	0.260
C9	-4.3	-100.2	112.3	2.378	-0.391	0.153
O10	17.2	-30.8	-52.3	1.100	-0.715	-0.424
H11	54.7	-133.9	174.4	-1.346	-1.273	-0.774
H12	-22.0	40.3	-37.7	-1.879	1.082	-2.235
H13	79.9	-231.0	172.2	0.526	-0.274	2.050
H14	-14.0	48.8	46.9	0.557	1.369	1.831
H15	-2.8	153.2	-94.6	1.418	1.174	-0.338
H16	4.5	44.5	-51.7	2.475	-1.135	1.116
H17	-8.4	13.1	-22.2	3.333	-0.349	-0.340

## N#Cc1cc(F)no1

Energy above the relaxed shape: 53.9 kcal/mol

atom	Fx (kcal/mol/Å)	Fy (kcal/mol/Å)	Fz (kcal/mol/Å)	x (Å)	y (Å)	z (Å)
N1	54.5	43.0	62.3	-1.404	-1.333	-2.482
C2	-120.4	-96.4	-175.4	-0.758	-0.807	-1.614
C3	120.0	-28.1	42.4	-0.236	-0.310	-0.534
C4	-50.7	72.1	-0.4	-0.554	0.634	0.322
C5	99.3	75.2	124.4	0.541	0.533	1.153
F6	-32.2	-74.8	-82.2	0.866	1.533	2.303
N7	-38.4	35.2	8.7	1.534	-0.316	0.904
O8	-82.8	30.1	-2.0	1.139	-0.928	-0.244
H9	50.5	-56.5	22.3	-1.396	1.477	0.146